# Tautomeric equilibria (computed, isolated molecules, 298.15 K, ±0.03 eV)

tautomer A: tautomer B | ΔH (A to B) (eV) | ΔG (A to B) (eV) | B at equilibrium (%)
- N=C(O)OC1=C(C(=O)C=O)NN=C([N+](=O)[O-])C1: NC(=O)Oc1cc([N+](=O)[O-])nnc1C(=O)CO | -1.360 | -1.346 | >99
- N=C(O)OC1=CC([N+](=O)[O-])N=NC1=C(O)C=O: NC(=O)Oc1cc([N+](=O)[O-])nnc1C(=O)CO | -1.620 | -1.646 | >99
- NC(=O)OC1=C(C(=O)C=O)N=NC([N+](=O)[O-])C1: NC(=O)Oc1cc([N+](=O)[O-])nnc1C(=O)CO | -1.110 | -1.100 | >99
- N=C(O)Oc1cc([N+](=O)[O-])nnc1C(=O)CO: NC(=O)Oc1cc([N+](=O)[O-])nnc1C(=O)CO | -0.839 | -0.843 | >99